Computed torsional energies (gas phase, the rest relaxed at each angle, atoms numbered as in the SMILES, hydrogens last, ±0.004 eV):

**FCC(F)(F)F**

F1-C2-C3-F4 angle (degrees): relative energy (eV)
- 0: 0.161
- 30: 0.079
- 60: 0.000
- 90: 0.074
- 120: 0.161
- 150: 0.079
- 180: 0.000
- 210: 0.079
- 240: 0.161
- 270: 0.074
- 300: 0.000
- 330: 0.079

**C[Si](C)(C)c1c[nH]c2ccccc12**

C1-Si2-C5-C6 angle (degrees): relative energy (eV)
- 0: 0.000
- 30: 0.037
- 60: 0.065
- 90: 0.036
- 120: 0.000
- 150: 0.037
- 180: 0.066
- 210: 0.037
- 240: 0.000
- 270: 0.036
- 300: 0.065
- 330: 0.037

**O=C(Cl)CCl**

O1-C2-C4-Cl5 angle (degrees): relative energy (eV)
- 0: 0.000
- 30: 0.045
- 60: 0.105
- 90: 0.074
- 120: 0.052
- 150: 0.077
- 180: 0.100
- 210: 0.077
- 240: 0.052
- 270: 0.074
- 300: 0.105
- 330: 0.045

**O=C1C[C@@H](c2ccco2)C(=O)O1**

C3-C4-C5-C6 angle (degrees): relative energy (eV)
- 0: 0.068
- 30: 0.054
- 60: 0.069
- 90: 0.038
- 120: 0.010
- 150: 0.023
- 180: 0.056
- 210: 0.014
- 240: 0.002
- 270: 0.060
- 300: 0.147
- 330: 0.133

**C/N=C/CC=O**

C3-C4-C5-O6 angle (degrees): relative energy (eV)
- 0: 0.000
- 30: 0.024
- 60: 0.044
- 90: 0.027
- 120: 0.017
- 150: 0.039
- 180: 0.076
- 210: 0.039
- 240: 0.017
- 270: 0.027
- 300: 0.044
- 330: 0.024